Calculated reaction enthalpies from bond strengths (gas phase, 298.15 K, bond dissociation enthalpies in kcal/mol, ±0.6 kcal/mol)

O=[N+]([O-])C1CCC(c2ccccc2)C1 + bromine, BrBr → bromobenzene, Brc1ccccc1 + O=[N+]([O-])C1CCC(Br)C1; broken C-C in O=[N+]([O-])C1CCC(c2ccccc2)C1 100.6, Br-Br in bromine, BrBr 46.0; formed C-Br in bromobenzene, Brc1ccccc1 82.1, C-Br in O=[N+]([O-])C1CCC(Br)C1 69.4; ΔH 146.6 - 151.5 = -4.9 kcal/mol